Calculated effects of one substituent (gas phase, 298.15 K, machine-learned potential, ±2 kJ/mol):

Bond dissociation enthalpy:

substituent	molecule	product	bond dissociation enthalpy (kJ/mol)
vinyl	C=CCSCCc1ccccc1	[CH2]C=C + [S]CCc1ccccc1	256.3
formyl	O=CCSCCc1ccccc1	[CH2]C=O + [S]CCc1ccccc1	283.4
dimethylamino	CN(C)CSCCc1ccccc1	[CH2]N(C)C + [S]CCc1ccccc1	284.3
mercapto	SCSCCc1ccccc1	[CH2]S + [S]CCc1ccccc1	288.0
acetyl	CC(=O)CSCCc1ccccc1	[CH2]C(C)=O + [S]CCc1ccccc1	290.1

substituent	molecule	product	bond dissociation enthalpy (kJ/mol)
carbamoyl	NC(=O)CNc1cccc(C(=O)O)c1	NC(=O)[CH]Nc1cccc(C(=O)O)c1 + [H]	339.7
phenyl	O=C(O)c1cccc(NCc2ccccc2)c1	O=C(O)c1cccc(N[CH]c2ccccc2)c1 + [H]	351.6
hydroxymethyl	O=C(O)c1cccc(NCCO)c1	O=C(O)c1cccc(N[CH]CO)c1 + [H]	378.2
methyl	CCNc1cccc(C(=O)O)c1	C[CH]Nc1cccc(C(=O)O)c1 + [H]	381.6
H	CNc1cccc(C(=O)O)c1	[CH2]Nc1cccc(C(=O)O)c1 + [H]	383.5

Deprotonation enthalpy:

substituent	molecule	product	deprotonation enthalpy (kJ/mol)
nitro	NC(CC(=O)O)C[N+](=O)[O-]	NC([CH-][N+](=O)[O-])CC(=O)O	1425.3
acetyl	CC(=O)CC(N)CC(=O)O	CC(=O)[CH-]C(N)CC(=O)O	1449.8
methylsulfonyl	CS(=O)(=O)CC(N)CC(=O)O	CS(=O)(=O)[CH-]C(N)CC(=O)O	1472.9
cyano	N#CCC(N)CC(=O)O	N#C[CH-]C(N)CC(=O)O	1489.5
carbamoyl	NC(=O)CC(N)CC(=O)O	NC(=O)[CH-]C(N)CC(=O)O	1494.1